Calculated electron affinities of radicals (gas phase, 298.15 K, machine-learned potential, ±2 kJ/mol)

radical	anion	electron affinity (kJ/mol)
[C]#Cc1cccc(N)n1	[C-]#Cc1cccc(N)n1	313
C#Cc1cccc([NH])n1	C#Cc1cccc([NH-])n1	216
O=C1[CH]CC([N+](=O)[O-])O1	O=C1[CH-]CC([N+](=O)[O-])O1	236
[C]#CCC(C=O)COC	[C-]#CCC(C=O)COC	315
C#CC[C](C=O)COC	C#CC[C-](C=O)COC	217
C=C[CH]C(=O)S	C=C[CH-]C(=O)S	207
C=CCC(=O)[S]	C=CCC(=O)[S-]	288